Conformers (computed, gas phase, atoms numbered as in the SMILES, hydrogens last, machine-learned potential, ±0.1 kcal/mol)

C=C[C@]1(NO)SCC[C@]1(/C=C\c1ncnc2nncnc12)/C=N\O

conformer	shape	relative energy (kcal/mol)
1	C1-C2-C3-N4 -24°; C2-C3-N4-O5 -165°; C3-N4-O5-H29 51°; C8-C9-C10-C11 -138°; C10-C11-C12-N13 -34°	0.00
2	C1-C2-C3-N4 3°; C2-C3-N4-O5 -63°; C3-N4-O5-H29 -100°; C8-C9-C10-C11 -148°; C10-C11-C12-N13 -28°	0.34
3	C1-C2-C3-N4 -37°; C2-C3-N4-O5 -158°; C3-N4-O5-H29 48°; C8-C9-C10-C11 56°; C10-C11-C12-N13 -62°	1.16
4	C1-C2-C3-N4 -132°; C2-C3-N4-O5 -55°; C3-N4-O5-H29 -115°; C8-C9-C10-C11 -79°; C10-C11-C12-N13 22°; hydrogen bond N4-H···O24 2.13 Å	2.45
5	C1-C2-C3-N4 137°; C2-C3-N4-O5 -51°; C3-N4-O5-H29 -105°; C8-C9-C10-C11 -13°; C10-C11-C12-N13 63°	3.39

C=C[C@]1(NS(=O)(=O)[C@@H]2CC[C@](C=O)(SC)CC2)CCCOC1

conformer	shape	relative energy (kcal/mol)
1	C1-C2-C3-N4 100°; C2-C3-N4-S5 53°; C3-N4-S5-O6 -119°; N4-S5-C8-C9 -61°; C10-C11-C12-O13 -18°; C2 on C3 axial; N4 on C3 equatorial; S5 on C8 equatorial; C12 on C11 equatorial; S14 on C11 axial	0.00
2	C1-C2-C3-N4 -123°; C2-C3-N4-S5 62°; C3-N4-S5-O6 21°; N4-S5-C8-C9 -60°; C10-C11-C12-O13 -120°; C2 on C3 axial; N4 on C3 equatorial; S5 on C8 equatorial; C12 on C11 equatorial; S14 on C11 axial	1.41
3	C1-C2-C3-N4 -126°; C2-C3-N4-S5 80°; C3-N4-S5-O6 52°; N4-S5-C8-C9 -64°; C10-C11-C12-O13 118°; C2 on C3 axial; N4 on C3 equatorial; S5 on C8 equatorial; C12 on C11 equatorial; S14 on C11 axial	1.62
4	C1-C2-C3-N4 -124°; C2-C3-N4-S5 178°; C3-N4-S5-O6 18°; N4-S5-C8-C9 -53°; C10-C11-C12-O13 -14°	3.16
5	C1-C2-C3-N4 -122°; C2-C3-N4-S5 -168°; C3-N4-S5-O6 -151°; N4-S5-C8-C9 -174°; C10-C11-C12-O13 11°	3.60

C=C[C@]1(O)[C@H](C#Cc2nnn[nH]2)CCC[C@H](F)[C@H]1OC

conformer	shape	relative energy (kcal/mol)
1	C1-C2-C3-O4 2°; C2-C3-O4-H24 70°; C16-C18-O19-C20 -89°; hydrogen bond O4-H···O19 2.07 Å	0.00
2	C1-C2-C3-O4 -155°; C2-C3-O4-H24 69°; C16-C18-O19-C20 -87°; hydrogen bond O4-H···O19 2.09 Å	1.26
3	C1-C2-C3-O4 -3°; C2-C3-O4-H24 77°; C16-C18-O19-C20 -106°; hydrogen bond O4-H···O19 1.98 Å	4.80

C=C[C@]1(O)[C@@H](C#Cc2nnn[nH]2)CCC[C@H](F)[C@@H]1OC

conformer	shape	relative energy (kcal/mol)
1	C1-C2-C3-O4 -9°; C2-C3-O4-H24 -54°; C16-C18-O19-C20 82°	0.00
2	C1-C2-C3-O4 -11°; C2-C3-O4-H24 -54°; C16-C18-O19-C20 82°	0.24
3	C1-C2-C3-O4 17°; C2-C3-O4-H24 40°; C16-C18-O19-C20 81°	1.61
4	C1-C2-C3-O4 23°; C2-C3-O4-H24 63°; C16-C18-O19-C20 81°	1.92
5	C1-C2-C3-O4 -10°; C2-C3-O4-H24 -56°; C16-C18-O19-C20 98°	2.20

C=C[C@@]1(O)CC[C@](C(=O)O)(C(=O)[C@H]2CC[C@H]3CCC[C@H]32)CC1

conformer	shape	relative energy (kcal/mol)
1	C1-C2-C3-O4 8°; C2-C3-O4-H26 56°; C6-C7-C8-O9 121°; C7-C8-O10-H31 -177°; C6-C7-C11-O12 177°; C2 on C3 equatorial; O4 on C3 axial; C8 on C7 axial; C11 on C7 equatorial	0.00
2	C1-C2-C3-O4 -136°; C2-C3-O4-H26 174°; C6-C7-C8-O9 -34°; C7-C8-O10-H31 179°; C6-C7-C11-O12 -25°; C2 on C3 equatorial; O4 on C3 axial; C8 on C7 axial; C11 on C7 equatorial	3.37
3	C1-C2-C3-O4 -125°; C2-C3-O4-H26 53°; C6-C7-C8-O9 166°; C7-C8-O10-H31 -178°; C6-C7-C11-O12 -103°; C2 on C3 equatorial; O4 on C3 axial; C8 on C7 axial; C11 on C7 equatorial	4.06
4	C1-C2-C3-O4 122°; C2-C3-O4-H26 59°; C6-C7-C8-O9 -44°; C7-C8-O10-H31 179°; C6-C7-C11-O12 -33°; C2 on C3 equatorial; O4 on C3 axial; C8 on C7 axial; C11 on C7 equatorial	4.13
5	C1-C2-C3-O4 -9°; C2-C3-O4-H26 -68°; C6-C7-C8-O9 -3°; C7-C8-O10-H31 -179°; C6-C7-C11-O12 -115°	5.03

C=C[C@@]1(O)CC[C@@](C(=O)O)(C(=O)[C@H]2CC[C@H]3CCC[C@@H]32)CC1

conformer	shape	relative energy (kcal/mol)
1	C1-C2-C3-O4 -112°; C2-C3-O4-H26 57°; C6-C7-C8-O9 19°; C7-C8-O10-H31 -176°; C6-C7-C11-O12 -116°; C2 on C3 axial; O4 on C3 equatorial; C8 on C7 axial; C11 on C7 equatorial	0.00
2	C1-C2-C3-O4 -10°; C2-C3-O4-H26 -60°; C6-C7-C8-O9 -149°; C7-C8-O10-H31 179°; C6-C7-C11-O12 71°; C2 on C3 axial; O4 on C3 equatorial; C8 on C7 axial; C11 on C7 equatorial	1.12
3	C1-C2-C3-O4 10°; C2-C3-O4-H26 58°; C6-C7-C8-O9 -150°; C7-C8-O10-H31 179°; C6-C7-C11-O12 65°; C2 on C3 axial; O4 on C3 equatorial; C8 on C7 axial; C11 on C7 equatorial	1.32
4	C1-C2-C3-O4 116°; C2-C3-O4-H26 177°; C6-C7-C8-O9 -115°; C7-C8-O10-H31 16°; C6-C7-C11-O12 -61°; C2 on C3 axial; O4 on C3 equatorial; C8 on C7 axial; C11 on C7 equatorial; hydrogen bond O10-H···O12 1.79 Å	1.90
5	C1-C2-C3-O4 -113°; C2-C3-O4-H26 -171°; C6-C7-C8-O9 45°; C7-C8-O10-H31 -178°; C6-C7-C11-O12 14°; C2 on C3 axial; O4 on C3 equatorial; C8 on C7 axial; C11 on C7 equatorial	2.32